## Conformers (computed, isolated molecules, atoms numbered as in the SMILES, hydrogens last, machine-learned potential, ±0.004 eV)

### CN([C@H]1CCCOC1)[C@H]1NC[C@H]2CCCC[C@H]21

conformer	shape	energy above the lowest (eV)
1	C1-N2-C3-C4 -53°; C1-N2-C9-N10 174°; N2 on C3 equatorial; C11 on C12 axial; C9 on C17 equatorial	0.000
2	C1-N2-C3-C4 21°; C1-N2-C9-N10 177°; N2 on C3 equatorial; C11 on C12 axial; C9 on C17 equatorial	0.069
3	C1-N2-C3-C4 165°; C1-N2-C9-N10 -50°; N2 on C3 equatorial; C11 on C12 axial; C9 on C17 equatorial	0.087
4	C1-N2-C3-C4 153°; C1-N2-C9-N10 -57°; N2 on C3 equatorial; C11 on C12 axial; C9 on C17 equatorial	0.092
5	C1-N2-C3-C4 82°; C1-N2-C9-N10 -169°; N2 on C3 equatorial; C11 on C12 axial; C9 on C17 equatorial	0.127

### CN(C1CCCOCCC1)[C@H]1CN1

conformer	shape	energy above the lowest (eV)
1	C1-N2-C3-C4 69°; C1-N2-C11-C12 -152°	0.000
2	C1-N2-C3-C4 58°; C1-N2-C11-C12 90°	0.009
3	C1-N2-C3-C4 69°; C1-N2-C11-C12 -152°	0.023
4	C1-N2-C3-C4 -79°; C1-N2-C11-C12 83°	0.027
5	C1-N2-C3-C4 -180°; C1-N2-C11-C12 -141°	0.036

### CN([C@H]1CCCS1)[C@]12CC[C@@H](Cl)[C@H]1[C@](O)(C(=O)O)NCO2

conformer	shape	energy above the lowest (eV)
1	C1-N2-C3-C4 -52°; C1-N2-C8-C9 -173°; C13-C14-O15-H38 -169°; C13-C14-C16-O17 -46°; C14-C16-O18-H39 176°; N2 on C8 equatorial; C9 on C8 axial; C11 on C13 equatorial; O15 on C14 axial; C16 on C14 equatorial	0.000
2	C1-N2-C3-C4 -72°; C1-N2-C8-C9 -72°; C13-C14-O15-H38 68°; C13-C14-C16-O17 41°; C14-C16-O18-H39 -175°; N2 on C8 axial; C9 on C8 equatorial; C11 on C13 axial; O15 on C14 equatorial; C16 on C14 axial	0.062
3	C1-N2-C3-C4 -78°; C1-N2-C8-C9 -67°; C13-C14-O15-H38 -155°; C13-C14-C16-O17 -42°; C14-C16-O18-H39 176°	0.071
4	C1-N2-C3-C4 91°; C1-N2-C8-C9 -176°; C13-C14-O15-H38 -169°; C13-C14-C16-O17 -46°; C14-C16-O18-H39 176°; N2 on C8 equatorial; C9 on C8 axial; C11 on C13 equatorial; O15 on C14 axial; C16 on C14 equatorial	0.119
5	C1-N2-C3-C4 -57°; C1-N2-C8-C9 -58°; C13-C14-O15-H38 157°; C13-C14-C16-O17 -113°; C14-C16-O18-H39 180°	0.222

### CN([C@H]1CCCS1)[C@]12CC[C@@H](Cl)[C@@H]1[C@@](O)(C(=O)O)NCO2

conformer	shape	energy above the lowest (eV)
1	C1-N2-C3-C4 -61°; C1-N2-C8-C9 -61°; C13-C14-O15-H38 146°; C13-C14-C16-O17 -126°; C14-C16-O18-H39 180°; N2 on C8 axial; C9 on C8 equatorial; C11 on C13 equatorial; O15 on C14 axial; C16 on C14 equatorial; hydrogen bond O15-H···O17 2.08 Å	0.000
2	C1-N2-C3-C4 -63°; C1-N2-C8-C9 -61°; C13-C14-O15-H38 114°; C13-C14-C16-O17 -108°; C14-C16-O18-H39 11°; N2 on C8 axial; C9 on C8 equatorial; C11 on C13 equatorial; O15 on C14 axial; C16 on C14 equatorial; hydrogen bond O15-H···O17 1.97 Å; hydrogen bond O18-H···N19 2.06 Å	0.072
3	C1-N2-C3-C4 -42°; C1-N2-C8-C9 82°; C13-C14-O15-H38 114°; C13-C14-C16-O17 -107°; C14-C16-O18-H39 11°; N2 on C8 axial; C9 on C8 equatorial; C11 on C13 equatorial; O15 on C14 axial; C16 on C14 equatorial; hydrogen bond O15-H···O17 1.99 Å; hydrogen bond O18-H···N19 2.05 Å	0.181
4	C1-N2-C3-C4 -75°; C1-N2-C8-C9 -93°; C13-C14-O15-H38 -55°; C13-C14-C16-O17 -123°; C14-C16-O18-H39 -180°; hydrogen bond O15-H···N2 1.91 Å	0.221
5	C1-N2-C3-C4 -66°; C1-N2-C8-C9 -170°; C13-C14-O15-H38 131°; C13-C14-C16-O17 -132°; C14-C16-O18-H39 177°; hydrogen bond O15-H···O17 1.96 Å	0.236

### CN([C@H]1CCCSCC1)[C@@H]1CCC[C@H]2CCCC[C@H]2C1

conformer	shape	energy above the lowest (eV)
1	C1-N2-C3-C4 175°; C1-N2-C10-C11 67°; C13 on C14 axial; C20 on C19 equatorial	0.000
2	C1-N2-C3-C4 -80°; C1-N2-C10-C11 -73°; C13 on C14 axial; C20 on C19 equatorial	0.047
3	C1-N2-C3-C4 -73°; C1-N2-C10-C11 156°; C13 on C14 axial; C20 on C19 equatorial	0.049
4	C1-N2-C3-C4 -66°; C1-N2-C10-C11 41°; C13 on C14 axial; C20 on C19 equatorial	0.064
5	C1-N2-C3-C4 -58°; C1-N2-C10-C11 -61°	0.067

### CN([C@H]1CCCSCC1)[C@@H]1CCC[C@H]2CCCC[C@@H]2C1

conformer	shape	energy above the lowest (eV)
1	C1-N2-C3-C4 -76°; C1-N2-C10-C11 -72°; C13 on C14 equatorial; C20 on C19 equatorial	0.000
2	C1-N2-C3-C4 60°; C1-N2-C10-C11 62°; C13 on C14 equatorial; C20 on C19 equatorial	0.017
3	C1-N2-C3-C4 74°; C1-N2-C10-C11 85°; C13 on C14 equatorial; C20 on C19 equatorial	0.049
4	C1-N2-C3-C4 -58°; C1-N2-C10-C11 88°; C13 on C14 equatorial; C20 on C19 equatorial	0.091
5	C1-N2-C3-C4 -66°; C1-N2-C10-C11 -173°; C13 on C14 equatorial; C20 on C19 equatorial	0.151